Calculated positions (Å), relaxed molecules. Atoms in the order of the SMILES, hydrogens last

# CC(=O)C[C@H]1O[C@@H]1O

atom x y z
C1 -0.92 1.31 -1.70
C2 0.40 1.32 -0.98
O3 1.00 2.34 -0.74
C4 0.92 -0.02 -0.50
C5 0.37 -0.30 0.87
O6 -1.04 -0.68 0.92
C7 -0.06 -1.63 1.31
O8 -0.05 -2.04 2.61
H9 -0.81 0.77 -2.65
H10 -1.26 2.32 -1.89
H11 -1.65 0.75 -1.11
H12 0.63 -0.82 -1.17
H13 2.01 0.04 -0.44
H14 0.64 0.41 1.64
H15 0.05 -2.48 0.65
H16 -0.24 -1.29 3.17

Bonds of each atom but hydrogen, with their lengths:
C1: C2 1.50, H9 1.10, H10 1.08, H11 1.09
C2: C1 1.50, O3 1.21, C4 1.52
O3: C2 1.21
C4: C2 1.52, C5 1.50, H12 1.08, H13 1.09
C5: C4 1.50, O6 1.46, C7 1.47, H14 1.08
O6: C5 1.46, C7 1.42
C7: C5 1.47, O6 1.42, O8 1.36, H15 1.08
O8: C7 1.36, H16 0.96

Angles: C1–C2–O3 122°, C1–C2–C4 117°, O3–C2–C4 121°, C2–C4–C5 109°, C4–C5–O6 116°, C4–C5–C7 123°, O6–C5–C7 58°, C5–O6–C7 61°, C5–C7–O6 61°, C5–C7–O8 124°, O6–C7–O8 118°

# CC#CC[C@H](CC=O)B(O)O

atom x y z
C1 -3.83 1.09 -0.11
C2 -2.48 0.61 -0.42
C3 -1.38 0.22 -0.70
C4 -0.03 -0.26 -1.00
C5 0.97 -0.05 0.16
C6 2.38 -0.43 -0.29
C7 2.88 0.51 -1.34
O8 3.17 0.21 -2.47
B9 0.56 -0.79 1.51
O10 -0.73 -1.00 1.90
O11 1.56 -1.21 2.33
H12 -4.57 0.32 -0.29
H13 -4.08 1.96 -0.72
H14 -3.90 1.39 0.94
H15 -0.07 -1.32 -1.25
H16 0.33 0.25 -1.90
H17 0.97 1.02 0.40
H18 3.06 -0.38 0.57
H19 2.41 -1.45 -0.69
H20 2.95 1.57 -1.01
H21 -1.37 -0.65 1.27
H22 1.20 -1.61 3.13

Bonds of each atom but hydrogen, with their lengths:
C1: C2 1.47, H12 1.08, H13 1.09, H14 1.09
C2: C1 1.47, C3 1.20
C3: C2 1.20, C4 1.46
C4: C3 1.46, C5 1.55, H15 1.09, H16 1.10
C5: C4 1.55, C6 1.53, B9 1.59, H17 1.10
C6: C5 1.53, C7 1.50, H18 1.10, H19 1.10
C7: C6 1.50, O8 1.20, H20 1.11
O8: C7 1.20
B9: C5 1.59, O10 1.36, O11 1.36
O10: B9 1.36, H21 0.96
O11: B9 1.36, H22 0.96

Angles: C1–C2–C3 179°, C2–C3–C4 178°, C3–C4–C5 113°, C4–C5–C6 110°, C4–C5–B9 114°, C6–C5–B9 112°, C5–C6–C7 111°, C6–C7–O8 126°, C5–B9–O10 124°, C5–B9–O11 118°, O10–B9–O11 118°

C5 [C@H]: H17, C6, B9 anticlockwise seen from C4

# O=C(CC(F)F)[C@H](O)[SiH3]

atom x y z
O1 -0.63 -1.44 -1.25
C2 -0.23 -0.36 -0.85
C3 -1.19 0.72 -0.41
C4 -2.18 0.16 0.59
F5 -3.09 1.11 0.92
F6 -1.52 -0.18 1.73
C7 1.24 -0.08 -0.77
O8 1.98 -1.10 -1.41
Si9 1.88 0.02 1.02
H10 -1.74 1.06 -1.28
H11 -0.68 1.57 0.04
H12 -2.71 -0.72 0.23
H13 1.42 0.88 -1.26
H14 1.32 -1.78 -1.65
H15 1.29 1.18 1.72
H16 1.52 -1.23 1.71
H17 3.33 0.19 0.93

Bonds of each atom but hydrogen, with their lengths:
O1: C2 1.22
C2: O1 1.22, C3 1.51, C7 1.50
C3: C2 1.51, C4 1.51, H10 1.08, H11 1.09
C4: C3 1.51, F5 1.36, F6 1.36, H12 1.09
F5: C4 1.36
F6: C4 1.36
C7: C2 1.50, O8 1.41, Si9 1.90, H13 1.09
O8: C7 1.41, H14 0.98
Si9: C7 1.90, H15 1.48, H16 1.47, H17 1.46

Angles: O1–C2–C3 121°, O1–C2–C7 120°, C3–C2–C7 118°, C2–C3–C4 110°, C3–C4–F5 110°, C3–C4–F6 109°, F5–C4–F6 107°, C2–C7–O8 111°, C2–C7–Si9 113°, O8–C7–Si9 107°

C7 [C@H]: H13, O8, Si9 anticlockwise seen from C2

# NC(=O)[C@H](Cl)C[C@@H]1CO1

atom x y z
N1 2.21 -2.21 -0.09
C2 1.82 -0.96 0.25
O3 2.59 -0.03 0.36
C4 0.34 -0.70 0.48
Cl5 -0.68 -2.18 0.37
C6 -0.17 0.36 -0.48
C7 -1.55 0.83 -0.13
C8 -1.89 2.24 -0.13
O9 -1.64 1.56 1.09
H10 1.55 -2.97 -0.12
H11 3.19 -2.38 -0.21
H12 0.23 -0.35 1.50
H13 0.53 1.19 -0.42
H14 -0.15 -0.03 -1.50
H15 -2.35 0.11 -0.27
H16 -2.92 2.55 -0.29
H17 -1.13 2.97 -0.41

Bonds of each atom but hydrogen, with their lengths:
N1: C2 1.35, H10 1.01, H11 1.00
C2: N1 1.35, O3 1.21, C4 1.52
O3: C2 1.21
C4: C2 1.52, Cl5 1.80, C6 1.52, H12 1.08
Cl5: C4 1.80
C6: C4 1.52, C7 1.50, H13 1.09, H14 1.09
C7: C6 1.50, C8 1.45, O9 1.42, H15 1.09
C8: C7 1.45, O9 1.42, H16 1.09, H17 1.09
O9: C7 1.42, C8 1.42

Angles: N1–C2–O3 123°, N1–C2–C4 118°, O3–C2–C4 118°, C2–C4–Cl5 114°, C2–C4–C6 111°, Cl5–C4–C6 110°, C4–C6–C7 112°, C6–C7–C8 121°, C6–C7–O9 115°, C8–C7–O9 59°, C7–C8–O9 60°, C7–O9–C8 61°

C4 [C@H]: H12, Cl5, C6 anticlockwise seen from C2

# CC(=O)OCN(C)/C=C\CN

atom x y z
C1 -0.66 -3.01 1.47
C2 0.16 -1.88 0.93
O3 0.97 -1.98 0.05
O4 -0.13 -0.73 1.58
C5 0.54 0.48 1.12
N6 -0.37 1.39 0.51
C7 -1.37 1.92 1.42
C8 -0.91 1.00 -0.74
C9 -0.22 0.86 -1.88
C10 1.24 1.11 -2.06
N11 2.05 -0.09 -2.29
H12 -1.72 -2.80 1.33
H13 -0.48 -3.11 2.54
H14 -0.39 -3.93 0.96
H15 1.33 0.19 0.44
H16 0.95 0.93 2.02
H17 -0.88 2.27 2.33
H18 -2.12 1.17 1.70
H19 -1.87 2.76 0.96
H20 -1.98 0.80 -0.73
H21 -0.78 0.52 -2.74
H22 1.64 1.65 -1.20
H23 1.39 1.77 -2.92
H24 1.83 -0.78 -1.59
H25 1.80 -0.50 -3.18

Bonds of each atom but hydrogen, with their lengths:
C1: C2 1.50, H12 1.09, H13 1.09, H14 1.09
C2: C1 1.50, O3 1.20, O4 1.35
O3: C2 1.20
O4: C2 1.35, C5 1.46
C5: O4 1.46, N6 1.42, H15 1.08, H16 1.09
N6: C5 1.42, C7 1.45, C8 1.42
C7: N6 1.45, H17 1.09, H18 1.10, H19 1.08
C8: N6 1.42, C9 1.34, H20 1.09
C9: C8 1.34, C10 1.49, H21 1.08
C10: C9 1.49, N11 1.47, H22 1.09, H23 1.09
N11: C10 1.47, H24 1.01, H25 1.01

Angles: C1–C2–O3 125°, C1–C2–O4 111°, O3–C2–O4 125°, C2–O4–C5 117°, O4–C5–N6 112°, C5–N6–C7 114°, C5–N6–C8 116°, C7–N6–C8 113°, N6–C8–C9 126°, C8–C9–C10 126°, C9–C10–N11 115°

C8=C9 Z: N6 and C10 on the same side

# Cc1ccc(/C=C/C=C\C(C)C)cc1

atom x y z
C1 3.74 -0.74 -4.38
C2 3.00 -0.25 -3.17
C3 1.81 -0.88 -2.76
C4 1.12 -0.45 -1.64
C5 1.59 0.63 -0.88
C6 0.90 1.13 0.31
C7 -0.22 0.63 0.86
C8 -0.82 1.18 2.05
C9 -1.94 0.75 2.66
C10 -2.82 -0.39 2.25
C11 -2.78 -1.50 3.30
C12 -4.25 0.10 2.05
C13 2.76 1.26 -1.30
C14 3.46 0.82 -2.42
H15 4.53 -0.05 -4.67
H16 3.07 -0.87 -5.23
H17 4.21 -1.71 -4.18
H18 1.43 -1.72 -3.34
H19 0.21 -0.96 -1.36
H20 1.37 1.98 0.79
H21 -0.71 -0.23 0.40
H22 -0.30 2.03 2.49
H23 -2.25 1.26 3.56
H24 -2.46 -0.80 1.30
H25 -3.11 -1.11 4.27
H26 -1.77 -1.89 3.43
H27 -3.43 -2.32 3.03
H28 -4.63 0.53 2.98
H29 -4.91 -0.72 1.77
H30 -4.30 0.86 1.28
H31 3.14 2.10 -0.73
H32 4.36 1.33 -2.72

Bonds of each atom but hydrogen, with their lengths:
C1: C2 1.50, H15 1.09, H16 1.09, H17 1.10
C2: C1 1.50, C3 1.41, C14 1.39
C3: C2 1.41, C4 1.38, H18 1.09
C4: C3 1.38, C5 1.40, H19 1.08
C5: C4 1.40, C6 1.46, C13 1.39
C6: C5 1.46, C7 1.34, H20 1.08
C7: C6 1.34, C8 1.44, H21 1.09
C8: C7 1.44, C9 1.35, H22 1.09
C9: C8 1.35, C10 1.50, H23 1.08
C10: C9 1.50, C11 1.53, C12 1.52, H24 1.10
C11: C10 1.53, H25 1.10, H26 1.09, H27 1.08
C12: C10 1.52, H28 1.09, H29 1.09, H30 1.08
C13: C5 1.39, C14 1.39, H31 1.08
C14: C2 1.39, C13 1.39, H32 1.08

Angles: C1–C2–C3 120°, C1–C2–C14 122°, C3–C2–C14 118°, C2–C3–C4 121°, C3–C4–C5 121°, C4–C5–C6 123°, C4–C5–C13 118°, C6–C5–C13 119°, C5–C6–C7 127°, C6–C7–C8 123°, C7–C8–C9 127°, C8–C9–C10 127°, C9–C10–C11 110°, C9–C10–C12 110°, C11–C10–C12 110°, C5–C13–C14 121°, C2–C14–C13 121°

C6=C7 E: C5 and C8 on opposite sides
C8=C9 Z: C7 and C10 on the same side